Electron affinities of radicals (calculated, gas phase, 298.15 K, ±0.5 kcal/mol)

radical	anion	electron affinity (kcal/mol)
[O]B(O)C=CC=CC=O	O=CC=CC=CB([O-])O	85.0